Bond dissociation enthalpies, calculated (gas phase, 298.15 K, machine-learned potential, ±1.8 kJ/mol):

O=CC(=O)CF

bond  radicals formed                      bond dissociation enthalpy (kJ/mol)
C-C   [CH]=O (formyl radical) + O=[C]CF    298
C-C   O=[C]C=O + [CH2]F                    335
C-F   [CH2]C(=O)C=O + [F] (fluorine atom)  419
C-H   O=[C]C(=O)CF + [H] (hydrogen atom)   365
C-H   O=CC(=O)[CH]F + [H] (hydrogen atom)  372

O=CCB(O)O

bond  radicals formed                       bond dissociation enthalpy (kJ/mol)
C-C   [CH]=O (formyl radical) + [CH2]B(O)O  350
C-B   [CH2]C=O + O[B]O                      423
B-O   O=CC[B]O + [OH] (hydroxyl radical)    647
C-H   O=[C]CB(O)O + [H] (hydrogen atom)     378
C-H   O=C[CH]B(O)O + [H] (hydrogen atom)    381
O-H   [O]B(O)CC=O + [H] (hydrogen atom)     488